Geometry, computed (isolated molecules, Å, at the energy minimum)

38
C15H19N3O
H 2.298 2.505 -0.328
H 2.815 -0.604 -3.270
C 0.918 -1.474 0.513
C -0.988 -0.689 -0.685
C 3.299 0.030 -2.525
C -0.459 -1.508 0.316
C 1.635 1.843 -2.908
N 1.765 -0.706 -0.166
H 3.758 2.440 -1.323
H 0.910 2.531 -2.469
H -0.040 0.225 2.428
C 2.281 0.954 -1.851
H -2.886 -1.654 -1.011
C -2.414 -1.725 1.950
C -0.102 0.114 -1.398
O -3.540 -2.194 2.006
C 1.263 0.094 -1.117
N -3.103 0.062 3.460
H 1.361 -2.107 1.275
H -4.029 -0.321 3.541
C -2.459 -0.652 -0.977
C -1.320 -2.411 1.155
H -2.650 -0.161 -1.928
H 1.134 1.257 -3.679
H -0.688 -2.938 1.874
H -0.490 0.756 -2.175
C 3.000 1.834 -0.825
H 4.064 0.624 -3.027
N -1.319 1.344 3.719
H -3.152 1.785 4.712
H 3.777 -0.610 -1.787
C -2.582 1.155 4.051
H 3.481 1.219 -0.069
H -1.822 -3.166 0.549
H -2.994 -0.102 -0.200
H 2.406 2.440 -3.394
C -2.112 -0.505 2.693
C -1.016 0.316 2.871

Structure: Cc1cc(C(C)(C)C)ncc1CC(=O)c1cnc[nH]1

32
C15H16O
C -0.948 0.877 0.540
C 2.720 -1.580 -2.044
H 0.120 -1.304 -1.232
H 1.416 0.823 -1.371
H 3.683 -2.087 -2.071
C -2.228 -0.847 1.726
H -0.015 2.482 -0.576
H 1.565 2.035 0.818
C 1.004 -1.879 -0.944
H 1.062 -1.067 2.471
C -2.191 0.254 0.836
H -2.085 3.295 -1.576
H -1.105 -2.138 2.994
H 3.064 0.959 -0.782
C 1.594 0.944 0.786
H -4.250 2.184 -1.073
C -0.946 1.986 -0.344
O 1.620 -2.510 -2.088
H 2.662 -0.856 -2.862
H 2.851 -1.402 0.135
H -3.180 -1.314 1.940
H 2.313 0.630 1.545
C -3.376 0.747 0.235
C 2.254 -1.018 -0.694
H 0.733 -2.603 -0.178
H -4.314 0.260 0.467
C -1.077 -1.303 2.308
C 0.158 -0.688 2.010
C 0.247 0.372 1.139
C -3.340 1.817 -0.620
C -2.110 2.445 -0.908
C 2.099 0.485 -0.587

Structure: c1ccc2c(CCC3COC3)cccc2c1